# Isomers, computed (gas phase, 298.15 K)

## C11H20O (±0.9 kJ/mol)

isomer: enthalpy above the lowest of these (kJ/mol)
C=C[C@@H]1CCC[C@](C)(CO)CC1: 0
C=C[C@@H]1CCC[C@@](C)(CO)CC1: 1

## C13H16BrF2N3O2S (±1.3 kJ/mol)

NS(=O)(=O)[C@@H]1CCC[C@H](/N=N/c2c(Br)cccc2C(F)F)C1: 0
NS(=O)(=O)[C@@H]1CCC[C@@H](/N=N/c2c(Br)cccc2C(F)F)C1: 1

## C18H28ClNS3 (±1.4 kJ/mol)

C=C[C@@]1(C[C@@H]2CCC[C@@H](NC)C2)[C@H](SC)SC[C@@H]1SCC#CCl: 0
C=C[C@@]1(C[C@@H]2CCC[C@H](NC)C2)[C@H](SC)SC[C@@H]1SCC#CCl: 0
C=C[C@@]1(C[C@@H]2CCC[C@@H](NC)C2)[C@@H](SC)SC[C@H]1SCC#CCl: 13

## C6H10BrNO (±0.8 kJ/mol)

N[C@@H]1C[C@@H](Br)CCC1=O: 0
N[C@@H]1C[C@H](Br)CCC1=O: 3

## C13H16N4O3S (±1.3 kJ/mol)

O=C(N[C@@H]1CCCS1)[C@@H]1NCc2ccc([N+](=O)[O-])cc2N1: 0
O=C(N[C@@H]1CCCS1)[C@H]1NCc2ccc([N+](=O)[O-])cc2N1: 0

## C9H17NO2 (±0.9 kJ/mol)

CN[C@@H]1CCCO[C@H]1CC(C)=O: 0
CN[C@@H]1CCCO[C@@H]1CC(C)=O: 9

## C11H11NO3S (±1.1 kJ/mol)

C[S@@](=O)C[C@@H](C(=O)O)c1ccc(C#N)cc1: 0
C[S@@](=O)C[C@H](C(=O)O)c1ccc(C#N)cc1: 3

## C9H7Br (±1.9 kJ/mol)

CC#Cc1ccc(Br)cc1: 0
CC#Cc1cccc(Br)c1: 1
C#CCc1cccc(Br)c1: 30
BrC1=C[C@@H]1c1ccccc1: 115